Bond dissociation enthalpy by substituent (calculated, isolated molecules, 298.15 K, ±0.6 kcal/mol)

substituent      molecule                        product                              bond dissociation enthalpy (kcal/mol)
mercapto         CC(=O)C(S)NC(=O)c1ccccc1        CC(=O)C(S)N[C]=O + [c]1ccccc1        101.4
vinyl            C=CC(NC(=O)c1ccccc1)C(C)=O      C=CC(N[C]=O)C(C)=O + [c]1ccccc1      101.6
dimethylamino    CC(=O)C(NC(=O)c1ccccc1)N(C)C    CC(=O)C(N[C]=O)N(C)C + [c]1ccccc1    101.9
aminomethyl      CC(=O)C(CN)NC(=O)c1ccccc1       CC(=O)C(CN)N[C]=O + [c]1ccccc1       102.0
methoxy          COC(NC(=O)c1ccccc1)C(C)=O       COC(N[C]=O)C(C)=O + [c]1ccccc1       102.1
ethynyl          C#CC(NC(=O)c1ccccc1)C(C)=O      C#CC(N[C]=O)C(C)=O + [c]1ccccc1      102.2
hydroxymethyl    CC(=O)C(CO)NC(=O)c1ccccc1       CC(=O)C(CO)N[C]=O + [c]1ccccc1       102.6
acetoxy          CC(=O)OC(NC(=O)c1ccccc1)C(C)=O  CC(=O)OC(N[C]=O)C(C)=O + [c]1ccccc1  102.8
fluoro           CC(=O)C(F)NC(=O)c1ccccc1        CC(=O)C(F)N[C]=O + [c]1ccccc1        102.9
acetyl           CC(=O)C(NC(=O)c1ccccc1)C(C)=O   CC(=O)C(N[C]=O)C(C)=O + [c]1ccccc1   103.0
methoxycarbonyl  COC(=O)C(NC(=O)c1ccccc1)C(C)=O  COC(=O)C(N[C]=O)C(C)=O + [c]1ccccc1  103.7
hydroxy          CC(=O)C(O)NC(=O)c1ccccc1        CC(=O)C(O)N[C]=O + [c]1ccccc1        103.9

substituent      molecule                      product                               bond dissociation enthalpy (kcal/mol)
tert-butyl       CCc1ccc2c(C(C)(C)C)c[nH]c2c1  CCc1[c]cc2c(C(C)(C)C)c[nH]c2c1 + [H]  112.7
acetyl           CCc1ccc2c(C(C)=O)c[nH]c2c1    CCc1[c]cc2c(C(C)=O)c[nH]c2c1 + [H]    112.8
isopropyl        CCc1ccc2c(C(C)C)c[nH]c2c1     CCc1[c]cc2c(C(C)C)c[nH]c2c1 + [H]     112.8
methoxycarbonyl  CCc1ccc2c(C(=O)OC)c[nH]c2c1   CCc1[c]cc2c(C(=O)OC)c[nH]c2c1 + [H]   112.8
ethyl            CCc1ccc2c(CC)c[nH]c2c1        CCc1[c]cc2c(CC)c[nH]c2c1 + [H]        112.8
methyl           CCc1ccc2c(C)c[nH]c2c1         CCc1[c]cc2c(C)c[nH]c2c1 + [H]         112.8
formyl           CCc1ccc2c(C=O)c[nH]c2c1       CCc1[c]cc2c(C=O)c[nH]c2c1 + [H]       112.8
hydroxymethyl    CCc1ccc2c(CO)c[nH]c2c1        CCc1[c]cc2c(CO)c[nH]c2c1 + [H]        112.9
H                CCc1ccc2cc[nH]c2c1            CCc1[c]cc2cc[nH]c2c1 + [H]            112.9
ethynyl          C#Cc1c[nH]c2cc(CC)ccc12       C#Cc1c[nH]c2cc(CC)[c]cc12 + [H]       112.9
amino            CCc1ccc2c(N)c[nH]c2c1         CCc1[c]cc2c(N)c[nH]c2c1 + [H]         112.9
methoxy          CCc1ccc2c(OC)c[nH]c2c1        CCc1[c]cc2c(OC)c[nH]c2c1 + [H]        113.0